Calculated tautomers (gas phase, 298.15 K, ±0.6 kcal/mol):

tautomer A: tautomer B | ΔH (A to B) (kcal/mol) | ΔG (A to B) (kcal/mol)
NCN=C(O)c1cccc(O)c1: NCNC(=O)c1cccc(O)c1 | -11.1 | -11.7
NCN=C(O)C1=CC=CC(=O)C1: NCNC(=O)c1cccc(O)c1 | -29.3 | -29.1
NCNC(=O)C1=CC=CC(=O)C1: NCNC(=O)c1cccc(O)c1 | -18.5 | -17.7
NCc1cccc(C(O)=NCBr)c1: NCc1cccc(C(=O)NCBr)c1 | -12.3 | -12.5
NCc1cccc(C(O)=NCC2CC2)c1: NCc1cccc(C(=O)NCC2CC2)c1 | -13.8 | -14.0
NCc1cccc(C(O)=NCCO)c1: NCc1cccc(C(=O)NCCO)c1 | -12.7 | -12.9
NCc1cccc(C(O)=NCO)c1: NCc1cccc(C(=O)NCO)c1 | -13.5 | -13.7
Nc1cccc(C(O)=NCC2CC2)c1: Nc1cccc(C(=O)NCC2CC2)c1 | -14.0 | -14.0